Conformers (calculated, isolated molecules, atoms numbered as in the SMILES, hydrogens last, machine-learned potential, ±0.1 kcal/mol):

CC(=O)O/C(CS(C)(=O)=O)=N\O

| conformer | shape | ΔE (kcal/mol) |
| --- | --- | --- |
| 1 | C1-C2-O4-C5 -177°; C2-O4-C5-C6 109°; O4-C5-C6-S7 -68°; C5-C6-S7-C8 -60°; C5-N11-O12-H21 179° | 0.00 |
| 2 | C1-C2-O4-C5 164°; C2-O4-C5-C6 -50°; O4-C5-C6-S7 -54°; C5-C6-S7-C8 -54°; C5-N11-O12-H21 -178° | 1.15 |
| 3 | C1-C2-O4-C5 -166°; C2-O4-C5-C6 51°; O4-C5-C6-S7 53°; C5-C6-S7-C8 177°; C5-N11-O12-H21 -179° | 2.68 |

CC(=O)O/C(C[S@@](C)=O)=N/O

| conformer | shape | ΔE (kcal/mol) |
| --- | --- | --- |
| 1 | C1-C2-O4-C5 -166°; C2-O4-C5-C6 108°; O4-C5-C6-S7 -72°; C5-C6-S7-C8 -56°; C5-N10-O11-H20 178° | 0.00 |
| 2 | C1-C2-O4-C5 180°; C2-O4-C5-C6 -98°; O4-C5-C6-S7 74°; C5-C6-S7-C8 67°; C5-N10-O11-H20 -177° | 0.68 |
| 3 | C1-C2-O4-C5 -167°; C2-O4-C5-C6 62°; O4-C5-C6-S7 44°; C5-C6-S7-C8 175°; C5-N10-O11-H20 180° | 0.69 |
| 4 | C1-C2-O4-C5 -179°; C2-O4-C5-C6 76°; O4-C5-C6-S7 71°; C5-C6-S7-C8 72°; C5-N10-O11-H20 -176° | 1.50 |
| 5 | C1-C2-O4-C5 178°; C2-O4-C5-C6 -72°; O4-C5-C6-S7 -95°; C5-C6-S7-C8 65°; C5-N10-O11-H20 178° | 1.86 |

CC(=O)O/C(C[S@@](C)=O)=N\O

| conformer | shape | ΔE (kcal/mol) |
| --- | --- | --- |
| 1 | C1-C2-O4-C5 163°; C2-O4-C5-C6 -49°; O4-C5-C6-S7 -52°; C5-C6-S7-C8 -48°; C5-N10-O11-H20 -178° | 0.00 |
| 2 | C1-C2-O4-C5 -171°; C2-O4-C5-C6 109°; O4-C5-C6-S7 -68°; C5-C6-S7-C8 -59°; C5-N10-O11-H20 179° | 0.26 |
| 3 | C1-C2-O4-C5 -164°; C2-O4-C5-C6 54°; O4-C5-C6-S7 52°; C5-C6-S7-C8 178°; C5-N10-O11-H20 179° | 1.01 |
| 4 | C1-C2-O4-C5 161°; C2-O4-C5-C6 -46°; O4-C5-C6-S7 -53°; C5-C6-S7-C8 -50°; C5-N10-O11-H20 0° | 1.25 |